Conformers (computed, gas phase, atoms numbered as in the SMILES, hydrogens last, ±0.4 kJ/mol):

**O=C(O)c1ccccc1/C=N/[C@@]12NCCC[C@H]1CC[C@H]2Br**

conformer: shape | energy above the lowest (kJ/mol)
1: O1-C2-O3-H22 -1°; O1-C2-C4-C5 -21°; C8-C9-C10-N11 -23°; C10-N11-C12-N13 25°; N11 on C12 axial; C20 on C12 equatorial; C18 on C17 equatorial | 0.00
2: O1-C2-O3-H22 -1°; O1-C2-C4-C5 157°; C8-C9-C10-N11 -31°; C10-N11-C12-N13 22°; N11 on C12 axial; C20 on C12 equatorial; C18 on C17 equatorial | 1.77
3: O1-C2-O3-H22 0°; O1-C2-C4-C5 26°; C8-C9-C10-N11 12°; C10-N11-C12-N13 23°; N11 on C12 axial; C20 on C12 equatorial; C18 on C17 equatorial | 2.59
4: O1-C2-O3-H22 4°; O1-C2-C4-C5 69°; C8-C9-C10-N11 -167°; C10-N11-C12-N13 26°; N11 on C12 axial; C20 on C12 equatorial; C18 on C17 equatorial | 3.38
5: O1-C2-O3-H22 -2°; O1-C2-C4-C5 -98°; C8-C9-C10-N11 -168°; C10-N11-C12-N13 25°; N11 on C12 axial; C20 on C12 equatorial; C18 on C17 equatorial | 10.49

**O=C(O)c1ccccc1CC#COc1nnc[nH]1**

1: O1-C2-O3-H19 1°; O1-C2-C4-C5 -164°; C8-C9-C10-C11 102°; C12-O13-C14-N15 178°; hydrogen bond N18-H···O1 1.97 Å | 0.00
2: O1-C2-O3-H19 1°; O1-C2-C4-C5 -159°; C8-C9-C10-C11 100°; C12-O13-C14-N15 -179°; hydrogen bond N18-H···O1 1.96 Å | 0.03
3: O1-C2-O3-H19 21°; O1-C2-C4-C5 44°; C8-C9-C10-C11 -133°; C12-O13-C14-N15 -2°; hydrogen bond O3-H···N15 1.93 Å | 3.09
4: O1-C2-O3-H19 -3°; O1-C2-C4-C5 -48°; C8-C9-C10-C11 121°; C12-O13-C14-N15 -170°; hydrogen bond N18-H···O1 1.93 Å | 5.92
5: O1-C2-O3-H19 -172°; O1-C2-C4-C5 -136°; C8-C9-C10-C11 -129°; C12-O13-C14-N15 -174°; hydrogen bond N18-H···O1 1.96 Å | 14.41

**O=C(O)c1ccccc1NC(=O)[C@@H]1ON[C@@]2(C(F)F)CCC[C@@]12O**

1: O1-C2-O3-H25 0°; O1-C2-C4-C5 174°; C8-C9-N10-C11 12°; C9-N10-C11-O12 -6°; N10-C11-C13-O14 -11°; hydrogen bond N10-H···O1 1.85 Å; hydrogen bond O24-H···O12 1.81 Å | 0.00
2: O1-C2-O3-H25 0°; O1-C2-C4-C5 -179°; C8-C9-N10-C11 18°; C9-N10-C11-O12 -2°; N10-C11-C13-O14 -11°; hydrogen bond N10-H···O1 1.87 Å; hydrogen bond N10-H···O14 2.11 Å; hydrogen bond O24-H···O12 1.81 Å | 8.23
3: O1-C2-O3-H25 0°; O1-C2-C4-C5 180°; C8-C9-N10-C11 1°; C9-N10-C11-O12 -2°; N10-C11-C13-O14 23°; hydrogen bond N10-H···O1 1.84 Å | 9.29
4: O1-C2-O3-H25 1°; O1-C2-C4-C5 -3°; C8-C9-N10-C11 7°; C9-N10-C11-O12 -4°; N10-C11-C13-O14 17°; hydrogen bond N10-H···O14 2.11 Å | 12.81
5: O1-C2-O3-H25 0°; O1-C2-C4-C5 -179°; C8-C9-N10-C11 -8°; C9-N10-C11-O12 5°; N10-C11-C13-O14 -147°; hydrogen bond N10-H···O1 1.81 Å | 18.37

**O=C(O)c1ccccc1NC(=O)[C@@H]1ON[C@@]2(C(F)F)CCC[C@]12O**

1: O1-C2-O3-H25 0°; O1-C2-C4-C5 180°; C8-C9-N10-C11 -8°; C9-N10-C11-O12 5°; N10-C11-C13-O14 -165°; hydrogen bond N10-H···O1 1.81 Å | 0.00
2: O1-C2-O3-H25 0°; O1-C2-C4-C5 178°; C8-C9-N10-C11 -1°; C9-N10-C11-O12 5°; N10-C11-C13-O14 -161°; hydrogen bond N10-H···O1 1.81 Å | 0.25
3: O1-C2-O3-H25 0°; O1-C2-C4-C5 177°; C8-C9-N10-C11 19°; C9-N10-C11-O12 -7°; N10-C11-C13-O14 -19°; hydrogen bond N10-H···O1 1.86 Å; hydrogen bond N10-H···O14 2.14 Å | 4.85
4: O1-C2-O3-H25 0°; O1-C2-C4-C5 3°; C8-C9-N10-C11 -13°; C9-N10-C11-O12 5°; N10-C11-C13-O14 -164° | 15.76
5: O1-C2-O3-H25 0°; O1-C2-C4-C5 -178°; C8-C9-N10-C11 10°; C9-N10-C11-O12 -2°; N10-C11-C13-O14 -3°; hydrogen bond N10-H···O1 1.86 Å; hydrogen bond N10-H···O14 2.10 Å | 16.46

**O=C(O)c1ccccc1NC(=O)[C@@H]1ON[C@]2(C(F)F)CCC[C@@]12O**

1: O1-C2-O3-H25 0°; O1-C2-C4-C5 -179°; C8-C9-N10-C11 2°; C9-N10-C11-O12 -3°; N10-C11-C13-O14 11°; hydrogen bond N10-H···O1 1.86 Å; hydrogen bond N10-H···O14 2.13 Å | 0.00
2: O1-C2-O3-H25 0°; O1-C2-C4-C5 -178°; C8-C9-N10-C11 5°; C9-N10-C11-O12 -4°; N10-C11-C13-O14 10°; hydrogen bond N10-H···O1 1.86 Å | 5.72
3: O1-C2-O3-H25 0°; O1-C2-C4-C5 0°; C8-C9-N10-C11 10°; C9-N10-C11-O12 -1°; N10-C11-C13-O14 -10°; hydrogen bond N10-H···O14 2.06 Å | 10.37
4: O1-C2-O3-H25 1°; O1-C2-C4-C5 -167°; C8-C9-N10-C11 39°; C9-N10-C11-O12 -17°; N10-C11-C13-O14 17°; hydrogen bond N10-H···O1 2.04 Å; hydrogen bond N10-H···O14 2.03 Å; hydrogen bond O24-H···O1 2.08 Å | 11.92
5: O1-C2-O3-H25 0°; O1-C2-C4-C5 -168°; C8-C9-N10-C11 40°; C9-N10-C11-O12 -18°; N10-C11-C13-O14 17°; hydrogen bond N10-H···O1 2.03 Å; hydrogen bond N10-H···O14 2.04 Å; hydrogen bond O24-H···O1 2.07 Å | 14.98

**O=C(O)c1ccccc1NC(=O)[C@@H]1ON[C@]2(C(F)F)CCC[C@]12O**

1: O1-C2-O3-H25 -1°; O1-C2-C4-C5 -179°; C8-C9-N10-C11 16°; C9-N10-C11-O12 -2°; N10-C11-C13-O14 7°; hydrogen bond N10-H···O1 1.88 Å; hydrogen bond N10-H···O14 2.12 Å | 0.00
2: O1-C2-O3-H25 -1°; O1-C2-C4-C5 -177°; C8-C9-N10-C11 22°; C9-N10-C11-O12 -8°; N10-C11-C13-O14 15°; hydrogen bond N10-H···O1 1.91 Å; hydrogen bond N10-H···O14 2.11 Å | 2.33
3: O1-C2-O3-H25 0°; O1-C2-C4-C5 -178°; C8-C9-N10-C11 9°; C9-N10-C11-O12 0°; N10-C11-C13-O14 0°; hydrogen bond N10-H···O1 1.86 Å | 3.20
4: O1-C2-O3-H25 1°; O1-C2-C4-C5 3°; C8-C9-N10-C11 6°; C9-N10-C11-O12 -1°; N10-C11-C13-O14 6°; hydrogen bond N10-H···O14 2.11 Å | 7.51